Computed proton affinities (gas phase, 298.15 K, from a machine-learned potential, ±2 kJ/mol)

CC(=O)Oc1ccc2cccc(O)c2c1

ion formed                     atom  proton affinity (kJ/mol)
CC(=[OH+])Oc1ccc2cccc(O)c2c1   O     855
CC(=O)[OH+]c1ccc2cccc(O)c2c1   O     775
CC(=O)Oc1ccc2cccc([OH2+])c2c1  O     763

CCCC(Br)c1ccc(C#N)cc1

ion formed                 atom  proton affinity (kJ/mol)
CCCC(Br)c1ccc(C#[NH+])cc1  N     817

COCCOC(C)=N

ion formed        atom  proton affinity (kJ/mol)
COCCOC(C)=[NH2+]  N     977
COCC[OH+]C(C)=N   O     812